**Geometry and vibrations (computed, isolated molecules, Å, at the energy minimum)**

O=C(C[SiH3])C(=O)CCCl, C5H9ClO2Si

18
C5H9ClO2Si
O 0.730 -1.820 -0.826
Si -0.330 1.609 -2.032
C 0.743 -1.349 1.521
H -0.773 1.979 -3.388
H 1.531 -0.139 3.125
H 1.116 1.336 -2.035
H 1.653 -1.943 1.480
H -0.638 2.700 -1.091
H -2.352 0.273 -1.626
H 0.072 0.531 2.362
H -0.007 -1.883 2.110
C -1.289 0.058 -1.528
C -1.009 -0.351 -0.127
C 0.994 -0.010 2.190
Cl 2.013 1.030 1.147
H -0.992 -0.736 -2.214
C 0.235 -1.226 0.104
O -1.696 -0.055 0.829

Frequencies (harmonic, cm-1): 30, 43, 61, 91, 142, 147, 210, 262, 321, 366, 466, 502, 529, 546, 603, 661, 688, 717, 791, 882, 904, 935, 954, 964, 966, 1040, 1062, 1139, 1161, 1209, 1222, 1312, 1348, 1364, 1436, 1457, 1496, 1743, 1768, 2263, 2271, 2282, 3052, 3067, 3112, 3128, 3138, 3183
Zero-point energy: 341 kJ/mol
Entropy at 298.15 K (vibrations below 60 cm^-1 counted as 60): 441.0 J/(mol K)
Rotational constants (GHz): 1.405, 0.876, 0.717

CC(=O)N1[C@@H]2SCSC[C@H]2S[C@@H]1C=O, C8H11NO2S3

25
C8H11NO2S3
C 2.962 -0.316 -0.090
O 2.700 -1.450 -0.397
O 1.464 0.042 3.054
H -1.352 1.849 -1.850
H -1.026 -1.586 2.497
H -0.261 1.532 -3.203
C 0.538 -0.141 2.286
C -0.740 1.085 -2.334
C -0.829 -0.549 2.761
H -1.133 0.710 0.230
N 0.724 0.013 0.926
S -1.784 -0.233 -3.004
C -2.367 -0.967 -1.464
H -2.991 -0.258 -0.919
H -1.615 0.056 2.311
C -0.328 0.031 -0.072
H 0.851 -0.271 -1.838
H 2.399 1.187 1.337
C 0.297 0.544 -1.370
S 1.483 1.806 -0.818
C 1.953 0.646 0.504
H -0.845 -0.435 3.839
H 3.957 0.125 -0.268
S -1.075 -1.602 -0.371
H -2.982 -1.819 -1.748

Frequencies (harmonic, cm-1): 42, 66, 82, 88, 108, 136, 165, 183, 240, 244, 262, 288, 307, 349, 375, 386, 405, 468, 511, 594, 618, 676, 712, 732, 746, 770, 792, 811, 827, 873, 917, 950, 986, 1015, 1049, 1060, 1082, 1118, 1154, 1176, 1194, 1217, 1220, 1261, 1279, 1302, 1337, 1344, 1381, 1383, 1401, 1421, 1433, 1470, 1474, 1492, 1736, 1783, 2955, 2998, 3046, 3049, 3061, 3081, 3114, 3115, 3132, 3135, 3175
Zero-point energy: 493 kJ/mol
Entropy at 298.15 K (vibrations below 60 cm^-1 counted as 60): 501.8 J/(mol K)
Rotational constants (GHz): 0.727, 0.423, 0.337

CC(=O)N[C@@H](O)CC(=O)CN(C)C, C8H16N2O3

29
C8H16N2O3
N -1.576 -2.201 -0.106
C 2.303 4.031 0.522
H 1.310 4.401 0.279
O 1.940 -0.207 0.455
H 3.053 4.648 0.034
H -1.896 -4.259 -0.030
H 0.496 2.313 -0.192
O 3.599 2.048 0.176
H 0.323 -1.065 -1.396
H 2.282 0.431 -1.464
N 1.419 1.948 -0.375
H 2.461 4.099 1.596
H -2.821 -1.011 -1.301
C 1.538 0.537 -0.673
H -0.279 -1.385 1.298
H -3.127 -2.747 -1.390
C 0.201 -0.018 -1.135
H 2.807 0.146 0.692
H -3.665 -1.822 0.029
C -1.618 -3.447 0.640
H -0.136 0.543 -2.006
H -1.965 -0.831 1.487
C -1.188 -1.103 0.759
H -2.347 -3.415 1.464
C 2.509 2.602 0.099
C -0.827 0.133 -0.033
H -0.635 -3.659 1.054
C -2.866 -1.932 -0.719
O -1.294 1.222 0.237

Frequencies (harmonic, cm-1): 25, 32, 38, 58, 88, 112, 131, 140, 166, 216, 256, 258, 299, 368, 388, 402, 413, 433, 483, 517, 561, 566, 604, 620, 703, 753, 796, 891, 907, 938, 997, 1010, 1032, 1064, 1071, 1074, 1093, 1122, 1128, 1167, 1200, 1220, 1236, 1273, 1295, 1303, 1312, 1364, 1391, 1400, 1413, 1434, 1446, 1467, 1482, 1483, 1486, 1492, 1496, 1505, 1507, 1519, 1555, 1726, 1756, 2951, 2955, 2972, 3061, 3062, 3069, 3076, 3082, 3083, 3124, 3130, 3144, 3152, 3154, 3582, 3742
Zero-point energy: 652 kJ/mol
Entropy at 298.15 K (vibrations below 60 cm^-1 counted as 60): 516.2 J/(mol K)
Rotational constants (GHz): 1.910, 0.357, 0.328

C=C[C@@H](S)N/C=C/COC, C7H13NOS

23
C7H13NOS
O -2.740 -1.213 -1.791
S 2.849 0.330 -0.623
H -0.197 0.017 -1.538
H -1.099 -2.184 -2.386
H -0.479 -1.646 1.028
H -3.674 -1.727 -0.016
C -1.480 -1.775 -1.452
N 0.688 0.062 1.071
H 4.038 1.892 1.064
C -0.125 -0.838 0.399
H 0.780 1.518 -0.364
H 2.082 -0.588 -1.222
C -3.490 -0.855 -0.653
C 1.947 2.083 1.308
C 1.453 1.040 0.348
H 1.184 -0.331 1.855
H -2.985 -0.091 -0.057
H -4.439 -0.465 -1.007
H 3.462 3.163 2.272
H -1.620 -2.604 -0.747
H 1.150 2.597 1.832
C 3.216 2.391 1.558
C -0.522 -0.780 -0.880

Frequencies (harmonic, cm-1): 46, 47, 58, 99, 111, 157, 221, 239, 266, 277, 320, 332, 393, 419, 481, 530, 548, 646, 657, 773, 815, 879, 938, 955, 966, 977, 1005, 1017, 1072, 1106, 1117, 1161, 1185, 1211, 1224, 1280, 1300, 1324, 1328, 1339, 1371, 1404, 1459, 1475, 1495, 1499, 1520, 1521, 1698, 1712, 2698, 2986, 2994, 3059, 3075, 3094, 3140, 3154, 3165, 3167, 3170, 3247, 3595
Zero-point energy: 505 kJ/mol
Entropy at 298.15 K (vibrations below 60 cm^-1 counted as 60): 462.2 J/(mol K)
Rotational constants (GHz): 2.521, 0.455, 0.412